Computed electron affinities of radicals (isolated molecules, 298.15 K, ±0.5 kcal/mol)

radical: anion | electron affinity (kcal/mol)
CC1CC[C]1C(N)=O: CC1CC[C-]1C(N)=O | 31.0
CCC1CC[C]1C#N: CCC1CC[C-]1C#N | 31.8
COC(=O)[C]1CCC1C: COC(=O)[C-]1CCC1C | 33.5
COC(=O)[C]1CCC1[SiH3]: COC(=O)[C-]1CCC1[SiH3] | 35.6
CC(C)C1CCC1c1ccc([NH])cc1: CC(C)C1CCC1c1ccc([NH-])cc1 | 37.6
COC(=O)[C]1CCC1c1ccccc1: COC(=O)[C-]1CCC1c1ccccc1 | 39.4
CC1CCC1[CH]C(=O)O: CC1CCC1[CH-]C(=O)O | 40.8
COC(=O)[C]1CCC1CO: COC(=O)[C-]1CCC1CO | 42.7
COC(=O)C1CCC1C[O]: COC(=O)C1CCC1C[O-] | 49.4
CC1CCC1C([NH])=O: CC1CCC1C([NH-])=O | 66.4
CC1CCC1CC([O])=O: CC1CCC1CC(=O)[O-] | 78.7